# Enthalpies of isomers (calculated, isolated molecules, 298.15 K)

## C13H18O (±1 kJ/mol)

isomer	enthalpy above the lowest of these (kJ/mol)
CO[C@@H]1CC[C@H](c2ccccc2)CC1	0
CO[C@@H]1CC[C@@H](c2ccccc2)CC1	0

## C3H2F3NO4 (±2 kJ/mol)

isomer	enthalpy above the lowest of these (kJ/mol)
O=C(O)N(C(=O)O)C(F)(F)F	0
O=C(COC(F)(F)F)[N+](=O)[O-]	414
O=[N+]([O-])[C@H]1O[C@@H]1OC(F)(F)F	496

## C4H6ClP (±1.2 kJ/mol)

isomer	enthalpy above the lowest of these (kJ/mol)
CC#CC[P@H]Cl	0
C#CC[P@H]CCl	82

## C17H21N3S (±1.3 kJ/mol)

isomer	enthalpy above the lowest of these (kJ/mol)
C[C@H](Sc1cc[nH]c1)c1ncncc1/C=C/C1CCCC1	0
C[C@H](Sc1cc[nH]c1)c1ncncc1/C=C\C1CCCC1	4